Calculated conformers of c1nc(C[C@@H]2O[C@@H]3CCC[C@@H]3O2)n[nH]1 (isolated molecules, atoms numbered as in the SMILES, hydrogens last, ±0.004 eV)

conformer,shape,ΔE (eV)
1,N2-C3-C4-C5 -58°; C3-C4-C5-O6 -66°,0.000
2,N2-C3-C4-C5 117°; C3-C4-C5-O6 -65°,0.033
3,N2-C3-C4-C5 86°; C3-C4-C5-O6 58°,0.056
4,N2-C3-C4-C5 -56°; C3-C4-C5-O6 -67°,0.127
5,N2-C3-C4-C5 -54°; C3-C4-C5-O6 -68°,0.128